Reaction thermochemistry (calculated, isolated molecules, 298.15 K, ±3 kJ/mol)

reaction	heat of reaction (kJ/mol)
CSCN(C)C=O + hydrogen peroxide (OO) -> CN(C=O)CS(C)=O + water (O)	-216
CSCN(C)C=O + chlorine (ClCl) -> CSC(Cl)N(C)C=O + hydrogen chloride (Cl)	-115
CSCN(C)C=O + chlorine (ClCl) -> CN(C=O)CSCCl + hydrogen chloride (Cl)	-115
CSCN(C)C=O + hydrogen peroxide (OO) -> CSCN(C)C(=O)O + water (O)	-341
CC#Cc1ccc(CCO)cc1 + chlorine (ClCl) -> OCCc1ccc(C#CCCl)cc1 + hydrogen chloride (Cl)	-100
CC#Cc1ccc(CCO)cc1 + nitric acid (O[N+](=O)[O-]) -> CC#Cc1ccc(CCO)cc1[N+](=O)[O-] + water (O)	-109
CC#Cc1ccc(CCO)cc1 -> C=Cc1ccc(C#CC)cc1 + water (O)	31
CC#Cc1ccc(CCO)cc1 + chlorine (ClCl) -> CC#Cc1ccc(CCO)cc1Cl + hydrogen chloride (Cl)	-120
CC(N)CCC(N)=O + chlorine (ClCl) -> CC(N)CC(Cl)C(N)=O + hydrogen chloride (Cl)	-124
CC(N)CCC(N)=O + chlorine (ClCl) -> NC(=O)CCC(N)CCl + hydrogen chloride (Cl)	-116
CC(N)CCC(N)=O + water (O) -> CC(N)CCC(=O)O + ammonia (N)	6
CC(N)CCC(N)=O + methane (C) -> CC(C)N + CCC(N)=O	16
CC#CCC(OC(C)=O)OC(F)(F)F + methane (C) -> CC#CC + CC(=O)OC(C)OC(F)(F)F	6
CC#CCC(OC(C)=O)OC(F)(F)F + water (O) -> CC#CCC(O)OC(F)(F)F + acetic acid (CC(=O)O)	-2
CC#CCC(OC(C)=O)OC(F)(F)F + chlorine (ClCl) -> CC(=O)OC(CC#CCCl)OC(F)(F)F + hydrogen chloride (Cl)	-102
CC#CCC(OC(C)=O)OC(F)(F)F + chlorine (ClCl) -> CC#CCC(Cl)(OC(C)=O)OC(F)(F)F + hydrogen chloride (Cl)	-96
CC(=O)N1CC(C(C)C)CC1=O + methane (C) -> ethane (CC) + CC(C)C1CC(=O)N(C=O)C1	36
CC(=O)N1CC(C(C)C)CC1=O + chlorine (ClCl) -> CC(=O)N1C(=O)CC(C(C)C)C1Cl + hydrogen chloride (Cl)	-128
CC(=O)N1CC(C(C)C)CC1=O + chlorine (ClCl) -> CC(=O)N1CC(Cl)(C(C)C)CC1=O + hydrogen chloride (Cl)	-131
CC(C)C1CCCCC1O -> CC(C)C1=CCCCC1 + water (O)	35
CC(C)C1CCCCC1O -> CC(C)C1C=CCCC1 + water (O)	42
CC(C)C1CCCCC1O + chlorine (ClCl) -> CC(C)C1CCC(Cl)CC1O + hydrogen chloride (Cl)	-134
CC(C)C1CCCCC1O + methane (C) -> CC1CCCCC1O + propane (CCC)	10
C#CCC(=O)NCC(N)=O + water (O) -> C#CCC(=O)NCC(=O)O + ammonia (N)	11
C#CCC(=O)NCC(N)=O + water (O) -> carboxymethylacetylene (C#CCC(=O)O) + NCC(N)=O	39
C#CCC(=O)NCC(N)=O + chlorine (ClCl) -> C#CCC(=O)NC(Cl)C(N)=O + hydrogen chloride (Cl)	-116
C#CCC(=O)NCC(N)=O + chlorine (ClCl) -> C#CC(Cl)C(=O)NCC(N)=O + hydrogen chloride (Cl)	-92
CCC(N)C(=O)NC + water (O) -> CCC(N)C(=O)O + methylamine (CN)	35
CCC(N)C(=O)NC + chlorine (ClCl) -> CCC(N)C(=O)NCCl + hydrogen chloride (Cl)	-126
CCC(N)C(=O)NC + methane (C) -> ethane (CC) + CNC(=O)C(C)N	10
CCC(N)C(=O)NC + chlorine (ClCl) -> CCC(N)(Cl)C(=O)NC + hydrogen chloride (Cl)	-134